## Isomers of C6H11N3O2, calculated (gas phase, 298.15 K, from a machine-learned potential, ±0.5 kcal/mol)

isomer: enthalpy above the lowest of these (kcal/mol)
- CC(C)(C)OCc1nnno1: 85.9
- CC(=O)NNC(=O)NC1CC1: 47.5
- C=CCNC(=O)NNC(C)=O: 42.7
- CN(C)COC(=O)NCC#N: 38.4
- CO[C@@H](N)C(=O)NCCC#N: 36.7
- CC(=O)O[C@@](N)(C#N)CCN: 33.1
- NC(=O)[C@@]12COC[C@@H]1NCN2: 32.6
- CN(C)[C@@H]1C(=O)NC(=O)[C@H]1N: 24.3
- C=CCNC(=O)NCC(N)=O: 18.1
- CC(=O)NCC(=N)NC(C)=O: 7.9
- NC(=O)N1CC[C@@H](N)CC1=O: 1.0
- NC[C@@H]1CC(=O)N(C(N)=O)C1: 0.0